# Enthalpies of isomers (computed, isolated molecules, 298.15 K)

## C15H26N4O (±1.3 kJ/mol)

isomer,relative enthalpy (kJ/mol)
CN(C)[C@@H]1C[C@@H](NCc2ccoc2)[C@H]2CCNC[C@@H]2N1,0
CN(C)[C@@H]1C[C@@H](NCc2ccoc2)[C@H]2CCNC[C@H]2N1,15
CN(C)[C@@H]1C[C@@H](NCc2ccoc2)[C@@H]2CCNC[C@@H]2N1,18
CN(C)[C@@H]1C[C@@H](NCc2ccoc2)[C@@H]2CCNC[C@H]2N1,19

## C8H9N3O5S2 (±3 kJ/mol)

isomer,relative enthalpy (kJ/mol)
NS(=O)(=O)c1cc(CSc2ncco2)oc1NO,0
CC(=O)[C@@H](O)C[C@H]1O[C@H]1Sc1snnc1[N+](=O)[O-],223

## C7H11NO (±0.8 kJ/mol)

isomer,relative enthalpy (kJ/mol)
C#CC/C=C(\O)CCN,0
C#CC/C=C(/O)CCN,12

## C9H11NOS (±2 kJ/mol)

isomer,relative enthalpy (kJ/mol)
CC(=S)OCc1ccc(N)cc1,0
C=CCNC(=O)Cc1cccs1,19
C/N=C(\Cc1cccs1)[C@@H]1CO1,175
C[S@@](=O)/C=C/C=C\C=C\CC#N,220
CS[C@@H]1C[N@@]1Oc1ccccc1,260

## C4H8N2OSi (±1.5 kJ/mol)

isomer,relative enthalpy (kJ/mol)
N#CC[SiH2]CC(N)=O,0
N#C[C@@H]([SiH3])CC(N)=O,54

## C8H13NO3 (±0.9 kJ/mol)

isomer,relative enthalpy (kJ/mol)
CC(C)CC(=O)/C=C(\O)C(N)=O,0
CC(C)CC(=O)/C=C(/O)C(N)=O,14